Reaction thermochemistry (computed, gas phase, 298.15 K, ±0.7 kcal/mol):

| reaction | type | reaction enthalpy (kcal/mol) | Gibbs energy of reaction (kcal/mol) |
| --- | --- | --- | --- |
| C#CCC(=O)Nc1cccc(O)c1 + nitric acid, O[N+](=O)[O-] -> C#CCC(=O)Nc1cc(O)ccc1[N+](=O)[O-] + water, O | nitration of the aromatic ring with nitric acid | -31.0 | -29.0 |
| CCC(=O)N(C)CSC + methane, C -> propane, CCC + CSCN(C)C=O | exchange of groups with methane | 6.5 | 5.2 |